# Calculated bonds broken and formed (isolated molecules, 298.15 K, bond dissociation enthalpies in kcal/mol, machine-learned potential, ±0.6 kcal/mol)

NC(=O)N1CCOC([N+](=O)[O-])C1 + N (ammonia) -> NC(N)=O (urea) + O=[N+]([O-])C1CNCCO1
Broken: C-N in NC(=O)N1CCOC([N+](=O)[O-])C1 88.7, N-H in N (ammonia) 107.2
Formed: C-N in NC(N)=O (urea) 96.9, N-H in O=[N+]([O-])C1CNCCO1 96.3
ΔH = 195.9 - 193.2 = 2.7 kcal/mol